## Reaction enthalpies from bond strengths (calculated, gas phase, 298.15 K, bond dissociation enthalpies in kJ/mol, ±2 kJ/mol)

NC(=O)c1ccc(C(=O)O)nc1 + C -> CC(=O)c1ccc(C(=O)O)nc1 + N; broken C-N in NC(=O)c1ccc(C(=O)O)nc1 416.1, C-H in C 438.0; formed C-C in CC(=O)c1ccc(C(=O)O)nc1 361.4, N-H in N 448.6; ΔH 854.1 - 810.0 = 44.1 kJ/mol